Geometry, calculated (gas phase, Å, at the energy minimum)

C=C[C@]1(CBr)[C@@](O)(CCC(=O)OCC)[C@]1(C#N)[Si](C)(C)CF, C15H23BrFNO3Si:

45
C15H23BrFNO3Si
H 1.9111 -4.4993 -1.3588
C 0.2788 -1.1724 0.6838
H -0.5542 1.3308 1.6570
C -0.4551 -0.8204 1.9622
H -4.8886 1.1279 0.4084
H -3.9612 4.0498 0.3499
C 0.5682 1.9823 -1.5643
H 0.9953 2.7200 -0.8828
H 3.7448 1.4307 -1.1465
H -0.2240 -0.8617 -2.7719
H -1.3962 -1.2735 -0.2343
Br 1.8377 -3.3991 2.9794
C -1.2129 0.5068 1.9325
C 0.8518 -0.7552 -2.8895
H 0.4958 -4.0066 -0.2694
H 3.9411 -0.1248 -1.9572
H -3.7790 1.8219 -0.7753
H 0.5001 2.4355 -2.5553
C 1.8470 0.7998 1.0958
H 1.2917 -1.7495 -2.8500
H -1.1353 -1.6449 2.1810
H 0.2462 -0.7666 2.7922
H 2.2909 -0.9871 2.6597
C 1.6777 -1.6974 0.6892
H 1.0618 -0.3189 -3.8687
O -2.7473 -0.2965 0.2353
O -0.5220 -1.6978 -0.3120
C 2.4271 -1.8282 1.9897
C 1.4239 -0.2399 0.2009
C 1.4780 -3.7950 -0.6626
C -2.3995 0.5697 1.0121
C 3.3354 0.7821 -1.9218
H -5.5584 3.4761 -0.1427
H -1.5760 0.7430 2.9337
H -5.0617 3.3597 1.5485
N 2.1932 1.6700 1.7821
F -0.7508 1.7280 -1.1308
C -4.1560 1.9152 0.2414
Si 1.5500 0.3631 -1.5866
H 3.4887 -1.9726 1.8099
C -4.7160 3.2853 0.5198
C 2.1379 -2.6906 -0.3216
H 3.1272 -2.5052 -0.7305
O -3.0527 1.7172 1.1501
H 3.4455 1.2883 -2.8820

Rotational constants (GHz): 0.286, 0.150, 0.121

CC1=C[C@H](C=O)C1, C6H8O:

15
C6H8O
O 0.9994 0.8365 3.2211
H -0.6091 -0.5031 -2.8144
H -0.7068 0.8271 2.1534
H -0.1455 1.7768 -0.1038
H -1.5082 -1.6732 -1.8384
C 0.1843 -1.0526 0.3361
C 0.9680 0.1058 0.9302
H -2.0026 0.0241 -1.8858
H 2.0449 -0.0147 1.0308
C 0.4757 0.9068 -0.3250
C -1.1440 -0.6483 -1.8752
H 1.2854 1.2062 -0.9889
C -0.2625 -0.3545 -0.7189
H 0.0383 -2.0686 0.6748
C 0.3828 0.6315 2.2041

Rotational constants (GHz): 8.663, 1.430, 1.359

CC(=O)c1nc(C(N)=O)cc(C(N)=O)n1, C8H8N4O3:

23
C8H8N4O3
C -0.7186 0.6043 0.1908
H 0.8329 -1.0192 2.9248
C 0.9747 -0.8929 0.4216
O 2.7189 -2.4469 0.8393
H -0.4139 0.8470 -4.7939
C 0.4504 -0.0604 -3.1982
C -1.9047 1.4134 2.3293
H -1.0970 1.2651 -3.2357
N 0.0357 -0.1367 1.0011
N -0.4393 0.7522 -3.7963
H -0.9693 1.7236 2.7929
C 1.8486 -1.7428 1.3112
C -1.7837 1.4719 0.8332
N -0.6218 0.6544 -1.1359
H -2.0967 0.3913 2.6520
H 1.9262 -1.5239 -1.4119
C 1.1659 -0.9145 -0.9495
C 0.3187 -0.1041 -1.6946
O 1.2998 -0.7190 -3.7666
H -2.7136 2.0667 2.6387
O -2.4870 2.1690 0.1424
N 1.5652 -1.6358 2.6242
H 2.1087 -2.1629 3.2811

Rotational constants (GHz): 0.626, 0.559, 0.296